# Geometry of N#Cc1cc(OC(F)(F)F)ccc1OC(F)(F)F, C9H3F6NO2 (computed, gas phase, Å, at the energy minimum)

Rotational constants (GHz): 0.997, 0.199, 0.179

21
N#Cc1cc(OC(F)(F)F)ccc1OC(F)(F)F
N -2.7989 2.3164 -0.0838
C -1.9622 1.5170 -0.1050
C -0.9086 0.5472 -0.1449
C 0.3407 0.9096 -0.6583
C 1.3446 -0.0436 -0.6941
O 2.6259 0.1753 -1.1659
C 2.9633 1.3704 -1.7014
F 2.8527 2.3664 -0.8248
F 4.2183 1.2840 -2.0849
F 2.2131 1.6800 -2.7563
C 1.1256 -1.3387 -0.2382
C -0.1146 -1.6937 0.2654
C -1.1252 -0.7471 0.3171
O -2.3924 -1.0967 0.7601
C -2.5724 -1.0980 2.1050
F -2.2655 0.0733 2.6508
F -3.8374 -1.3671 2.3356
F -1.8213 -2.0220 2.7063
H 0.4873 1.9172 -1.0096
H 1.9323 -2.0541 -0.2900
H -0.3054 -2.6958 0.6168